## Electron affinities of radicals (calculated, gas phase, 298.15 K, ±0.5 kcal/mol)

radical	anion	electron affinity (kcal/mol)
CC(C)(C)c1cc(C[O])on1	CC(C)(C)c1cc(C[O-])on1	56.3